Acidities (calculated, gas phase, 298.15 K, ±0.02 eV)

COC(=O)CNC(=O)COC(C)=O

ion formed: atom | deprotonation enthalpy (eV)
COC(=O)C[N-]C(=O)COC(C)=O: N | 15.187
COC(=O)[CH-]NC(=O)COC(C)=O: C | 15.442
[CH2-]C(=O)OCC(=O)NCC(=O)OC: C | 15.486
COC(=O)CNC(=O)[CH-]OC(C)=O: C | 15.957

NCOC(=O)CP(=O)(O)O

NCOC(=O)CP(=O)([O-])O: O | 14.038
NCOC(=O)[CH-]P(=O)(O)O: C | 14.654